**Electron affinities of radicals, computed (isolated molecules, 298.15 K, ±0.5 kcal/mol)**

radical: anion | electron affinity (kcal/mol)
- COC(=O)[C]1CC2CCCC1C2: COC(=O)[C-]1CC2CCCC1C2 | 32.9